Computed acidities (gas phase, 298.15 K, ±0.02 eV):

C=CC(N)C(=O)OCF

ion formed: atom, deprotonation enthalpy (eV)
C=C[C-](N)C(=O)OCF: C, 15.017
C=CC([NH-])C(=O)OCF: N, 16.435

C=C(COC=CCO)c1ccc(C#N)cc1

C=C(COC=CC[O-])c1ccc(C#N)cc1: O, 16.072